**Computed geometry and vibrations of C#C[C@H]1CC[C@H](C(C)=O)C[C@@H]1S(C)(=O)=O, C11H16O3S (isolated molecules, Å, at the energy minimum)**

31
C#C[C@H]1CC[C@H](C(C)=O)C[C@@H]1S(C)(=O)=O C11H16O3S
H -1.3541 -2.7754 -2.1472
O 2.1356 3.2091 1.1270
H -2.9895 -2.2098 -2.5767
H 1.5986 3.0763 -1.7917
H -2.6239 -2.6687 -0.8825
C -0.8111 -0.7950 1.0636
H 1.1498 -1.3313 1.7659
O -2.9068 0.1076 -0.8869
H 0.5052 1.0029 -1.5875
H -0.5456 1.6217 -0.3214
O -1.3193 -0.0483 -2.7924
C -1.3248 -2.1467 1.2887
H 0.2616 1.5770 2.1241
C 2.0193 2.4379 0.2004
C -1.6855 -3.2697 1.5399
C 1.4055 1.0591 0.3939
C -0.4088 -0.5230 -0.3938
C 0.2150 0.8683 -0.5485
H 2.9558 1.9662 -1.6858
C 0.3969 -0.5711 1.9912
H -1.5960 -0.0781 1.3193
S -1.8064 -0.5472 -1.5362
H 0.2883 -1.2880 -0.7472
H 3.1382 3.6583 -1.1410
H 2.1794 0.3339 0.1090
C 2.4682 2.8058 -1.1917
C -2.2316 -2.2394 -1.7965
C 0.9915 0.8179 1.8343
H 0.0749 -0.7406 3.0180
H -2.0260 -4.2526 1.7542
H 1.8459 0.9430 2.4976

Vibrational wavenumbers, cm⁻¹: 31, 40, 57, 100, 114, 127, 143, 170, 192, 222, 235, 248, 272, 290, 316, 357, 371, 417, 446, 463, 499, 518, 544, 551, 583, 627, 649, 662, 747, 780, 802, 854, 874, 925, 947, 972, 979, 986, 997, 1019, 1060, 1070, 1110, 1117, 1136, 1166, 1175, 1200, 1216, 1268, 1273, 1302, 1316, 1338, 1340, 1354, 1358, 1370, 1382, 1392, 1395, 1415, 1457, 1464, 1476, 1485, 1490, 1497, 1507, 1768, 2169, 2992, 3031, 3033, 3045, 3046, 3050, 3058, 3066, 3097, 3107, 3116, 3128, 3163, 3165, 3201, 3457
Zero-point energy: 669.6 kJ/mol
Entropy at 298.15 K (vibrations below 60 cm^-1 counted as 60): 528.6 J/(mol K)
Rotational constants (GHz): 0.827, 0.381, 0.286